# Conformers (computed, isolated molecules, atoms numbered as in the SMILES, hydrogens last, machine-learned potential, ±0.4 kJ/mol)

## CC(=O)OC[P@@H]F

conformer,shape,ΔE (kJ/mol)
1,C1-C2-O4-C5 180°; C2-O4-C5-P6 -84°; O4-C5-P6-F7 -58°,0.00
2,C1-C2-O4-C5 179°; C2-O4-C5-P6 176°; O4-C5-P6-F7 84°,2.54
3,C1-C2-O4-C5 -179°; C2-O4-C5-P6 180°; O4-C5-P6-F7 -56°,2.73
4,C1-C2-O4-C5 179°; C2-O4-C5-P6 -176°; O4-C5-P6-F7 -166°,9.01
5,C1-C2-O4-C5 -180°; C2-O4-C5-P6 -93°; O4-C5-P6-F7 -167°,9.40

## CC(=O)OC[P@@H]O

conformer,shape,ΔE (kJ/mol)
1,C1-C2-O4-C5 179°; C2-O4-C5-P6 66°; O4-C5-P6-O7 -85°; C5-P6-O7-H14 39°; hydrogen bond O7-H···O3 1.83 Å,0.00
2,C1-C2-O4-C5 179°; C2-O4-C5-P6 -58°; O4-C5-P6-O7 107°; C5-P6-O7-H14 -74°; hydrogen bond O7-H···O3 2.13 Å,6.88
3,C1-C2-O4-C5 -178°; C2-O4-C5-P6 -179°; O4-C5-P6-O7 -46°; C5-P6-O7-H14 43°,10.20
4,C1-C2-O4-C5 178°; C2-O4-C5-P6 -85°; O4-C5-P6-O7 -54°; C5-P6-O7-H14 -129°,14.75
5,C1-C2-O4-C5 -178°; C2-O4-C5-P6 173°; O4-C5-P6-O7 -55°; C5-P6-O7-H14 -129°,16.65

## CC(=O)OC[P@@H]OC(F)(F)F

conformer,shape,ΔE (kJ/mol)
1,C1-C2-O4-C5 177°; C2-O4-C5-P6 50°; O4-C5-P6-O7 145°; C5-P6-O7-C8 72°; P6-O7-C8-F9 66°,0.00
2,C1-C2-O4-C5 180°; C2-O4-C5-P6 -81°; O4-C5-P6-O7 -54°; C5-P6-O7-C8 -110°; P6-O7-C8-F9 176°,6.60
3,C1-C2-O4-C5 178°; C2-O4-C5-P6 -76°; O4-C5-P6-O7 -70°; C5-P6-O7-C8 53°; P6-O7-C8-F9 161°,6.83
4,C1-C2-O4-C5 -178°; C2-O4-C5-P6 77°; O4-C5-P6-O7 90°; C5-P6-O7-C8 -128°; P6-O7-C8-F9 178°,7.58
5,C1-C2-O4-C5 -179°; C2-O4-C5-P6 178°; O4-C5-P6-O7 -55°; C5-P6-O7-C8 -114°; P6-O7-C8-F9 -64°,10.54

## CC(=O)OC[P@@H]S

conformer,shape,ΔE (kJ/mol)
1,C1-C2-O4-C5 178°; C2-O4-C5-P6 -84°; O4-C5-P6-S7 -49°; C5-P6-S7-H14 -127°,0.00
2,C1-C2-O4-C5 180°; C2-O4-C5-P6 -85°; O4-C5-P6-S7 -52°; C5-P6-S7-H14 48°,1.47
3,C1-C2-O4-C5 -179°; C2-O4-C5-P6 179°; O4-C5-P6-S7 -53°; C5-P6-S7-H14 48°,2.69
4,C1-C2-O4-C5 -180°; C2-O4-C5-P6 84°; O4-C5-P6-S7 -178°; C5-P6-S7-H14 -115°,4.66
5,C1-C2-O4-C5 179°; C2-O4-C5-P6 88°; O4-C5-P6-S7 -175°; C5-P6-S7-H14 54°,7.68

## CC(=O)OC[P@@H]c1ccc([N+](=O)[O-])cc1

conformer,shape,ΔE (kJ/mol)
1,C1-C2-O4-C5 -178°; C2-O4-C5-P6 100°; O4-C5-P6-C7 -48°; C5-P6-C7-C8 86°; C9-C10-N11-O12 -2°,0.00
2,C1-C2-O4-C5 178°; C2-O4-C5-P6 -80°; O4-C5-P6-C7 -41°; C5-P6-C7-C8 94°; C9-C10-N11-O12 180°,2.22
3,C1-C2-O4-C5 179°; C2-O4-C5-P6 -72°; O4-C5-P6-C7 140°; C5-P6-C7-C8 111°; C9-C10-N11-O12 -1°,4.04
4,C1-C2-O4-C5 -178°; C2-O4-C5-P6 165°; O4-C5-P6-C7 -50°; C5-P6-C7-C8 88°; C9-C10-N11-O12 -179°,5.06

## CC(=O)O[P@@H]CC(C)C

conformer,shape,ΔE (kJ/mol)
1,C1-C2-O4-P5 174°; C2-O4-P5-C6 74°; O4-P5-C6-C7 31°; P5-C6-C7-C8 61°,0.00
2,C1-C2-O4-P5 177°; C2-O4-P5-C6 -65°; O4-P5-C6-C7 -73°; P5-C6-C7-C8 169°,2.51
3,C1-C2-O4-P5 174°; C2-O4-P5-C6 77°; O4-P5-C6-C7 60°; P5-C6-C7-C8 170°,4.30
4,C1-C2-O4-P5 173°; C2-O4-P5-C6 80°; O4-P5-C6-C7 164°; P5-C6-C7-C8 68°,4.34
5,C1-C2-O4-P5 172°; C2-O4-P5-C6 82°; O4-P5-C6-C7 176°; P5-C6-C7-C8 -57°,7.30